**Deprotonation enthalpies of NC(=O)C1CCN(C(=O)O)CC1, calculated (gas phase, 298.15 K, ±2 kJ/mol)**

| ion formed | atom | deprotonation enthalpy (kJ/mol) |
| --- | --- | --- |
| NC(=O)C1CCN(C(=O)[O-])CC1 | O | 1424 |
| [NH-]C(=O)C1CCN(C(=O)O)CC1 | N | 1470 |
| NC(=O)[C-]1CCN(C(=O)O)CC1 | C | 1535 |